(AlN)8 clusters (±0.5 kcal/mol), calculated

isomer  shape    neighbours per atom  relative energy (kcal/mol)
A       compact  3.0                  0
B       compact  3.0                  13
C       long     3.5                  38
D       compact  3.0                  51
E       compact  2.9                  57

Isomer A (Å):
N 0.624 -1.209 2.494
Al -0.496 0.300 2.433
Al 1.894 0.070 2.407
N 0.775 1.559 2.665
Al 0.062 -1.424 0.782
N -1.303 -0.119 0.861
N 2.685 0.681 0.891
N 1.083 -1.621 -0.672
Al 2.391 -0.258 -0.603
Al 1.320 1.985 0.988
Al -1.024 0.998 -0.507
N 0.284 2.361 -0.420
Al 0.559 -0.726 -2.163
N -0.712 0.552 -2.237
N 2.061 0.401 -2.261
Al 0.791 1.659 -2.016

Neighbours:
Al: 8 with 3 N
N: 8 with 3 Al

Isomer B (Å):
atom,x,y,z
Al,2.282,-0.078,0.952
N,1.797,1.636,0.876
Al,0.101,2.168,0.739
N,-1.532,1.696,0.203
Al,-2.075,0.003,0.072
N,-1.531,-1.682,-0.142
Al,0.106,-2.244,0.287
N,1.799,-1.741,0.529
N,2.079,-0.275,2.861
Al,1.290,1.317,2.710
N,-0.281,2.156,2.630
Al,-1.789,1.374,2.088
N,-2.635,-0.185,1.909
Al,-1.787,-1.748,1.769
N,-0.275,-2.616,2.142
Al,1.292,-1.804,2.390

Neighbours:
Al: 8 with 3 N
N: 8 with 3 Al

Isomer C (Å):
Al 0.150 0.116 0.278
N -0.090 -0.110 2.055
Al 0.016 0.011 3.856
N -0.019 -0.004 5.712
N -0.010 1.954 0.160
Al 0.006 1.938 2.016
N -0.114 2.060 3.816
Al 0.112 1.836 5.595
N 1.991 -0.016 0.178
Al 1.959 0.019 2.034
N 2.063 -0.085 3.836
Al 1.820 0.156 5.612
Al 1.830 1.823 0.277
N 2.054 2.066 2.054
Al 1.934 1.964 3.855
N 1.951 1.998 5.711

Neighbours:
Al: 4 with 3 N, 4 with 4 N
N: 4 with 4 Al, 4 with 3 Al

---

(CdO)3 clusters (±0.05 eV)

| isomer | shape | neighbours per atom | relative energy (eV) |
| --- | --- | --- | --- |
| A | flat | 2.0 | 0.0 |
| B | flat | 1.7 | 1.7 |
| C | flattened | 1.7 | 2.3 |
| D | flat | 1.7 | 2.4 |
| E | flattened | 2.0 | 2.4 |
| F | flat | 2.3 | 2.6 |

Isomer A (Å):
atom,x,y,z
Cd,-0.557,2.385,-0.283
O,0.003,3.569,-1.826
Cd,1.089,2.111,-2.715
Cd,0.750,-0.187,-0.899
O,-0.440,0.550,0.562
O,1.720,0.190,-2.635

Neighbours:
Cd: 3 with 2 O
O: 3 with 2 Cd

Isomer B (Å):
Cd -0.847 -0.801 -1.535
O -1.879 -1.587 -3.026
Cd 0.950 1.660 0.093
Cd 3.016 3.882 1.714
O 0.152 -0.127 -0.014
O 1.733 3.445 0.214

Neighbours:
Cd: 2 with 2 O, 1 with 1 O
O: 2 with 2 Cd, 1 with 1 Cd

Isomer C (Å):
6
Cd3O3
Cd     -1.298      0.597     -0.329
O       0.681     -2.068      1.696
Cd      0.732     -0.100      2.046
Cd     -0.806     -1.937      0.293
O       0.074      1.806      1.876
O      -0.005      2.044      0.409

Neighbours:
Cd: 2 with 1 O, 1 with 2 O
O: 2 with 1 Cd and 1 O, 1 with 2 Cd

---

(CsI)2 clusters (from a machine-learned potential, ±0.5 kcal/mol)

isomer: A, B
shape: flat, flat
neighbours per atom: 2.0, 1.5
relative energy (kcal/mol): 0, 22

Isomer A (Å):
I (0.00, 1.03, -1.76); I (0.56, -0.67, 3.02); Cs (1.51, 2.21, 1.21); Cs (-0.97, -1.84, 0.05)

Neighbours:
Cs: 2 with 2 I
I: 2 with 2 Cs

Isomer B (Å):
I -1.327 0.285 0.100
Cs -1.124 3.988 0.384
Cs -0.268 -2.913 -0.015
I 0.459 6.990 0.655

Neighbours:
Cs: 1 with 2 I, 1 with 1 I
I: 1 with 2 Cs, 1 with 1 Cs

---

(ScF3)2 clusters (machine-learned potential, ±0.05 eV)

| isomer | shape | neighbours per atom | relative energy (eV) |
| --- | --- | --- | --- |
| A | long | 2.0 | 0.0 |
| B | long | 2.2 | 0.4 |
| C | compact | 2.0 | 12.1 |
| D | long | 1.8 | 12.5 |

Isomer A (Å):
atom,x,y,z
F,1.597,-3.017,0.617
Sc,-0.073,-2.329,0.908
F,-0.800,-1.239,-0.642
F,-1.309,-3.422,1.699
F,-0.075,-0.427,1.617
F,0.441,1.753,-0.724
F,-2.468,1.354,0.353
Sc,-0.798,0.663,0.065

Neighbours:
F: 4 with 1 Sc, 2 with 2 Sc
Sc: 2 with 4 F

Isomer B (Å):
F 0.932 2.627 -1.067
F -1.409 -0.814 -0.592
Sc -0.264 -0.922 0.913
F -1.288 1.361 -2.546
Sc -0.207 1.200 -1.078
F -0.203 -2.195 2.239
F 1.087 -0.332 -0.401
F -0.613 1.019 0.993

Neighbours:
F: 3 with 1 Sc, 3 with 2 Sc
Sc: 1 with 4 F, 1 with 5 F

Isomer C (Å):
F -1.757 0.128 1.675
Sc -1.538 2.082 2.059
F 0.267 0.655 -2.174
Sc -0.771 -0.124 -0.083
F -1.935 -0.628 -1.412
F -0.564 1.865 0.320
F 0.723 -1.157 0.163
F 1.511 1.259 -1.858

Neighbours:
F: 2 with 2 Sc, 2 with 1 Sc, 1 with 1 F and 1 Sc, 1 with 1 F
Sc: 1 with 2 F, 1 with 5 F

---

(ZnCl2)2 clusters (±0.05 eV)

| isomer | shape | neighbours per atom | relative energy (eV) |
| --- | --- | --- | --- |
| A | flat | 2.0 | 0.0 |
| B | compact | 2.3 | 0.9 |
| C | long | 2.0 | 3.8 |
| D | long | 1.7 | 4.3 |
| E | compact | 1.7 | 6.5 |

Isomer A (Å):
Cl (1.98, -0.19, -2.26); Zn (0.70, -0.15, -0.38); Cl (1.12, -2.32, 0.14); Cl (-0.45, 1.34, 0.53); Zn (2.40, -2.36, -1.74); Cl (3.54, -3.85, -2.65)

Neighbours:
Cl: 2 with 2 Zn, 2 with 1 Zn
Zn: 2 with 3 Cl

Isomer B (Å):
6
Zn2Cl4
Cl      0.113      0.977      2.452
Cl     -1.871      0.743     -1.138
Zn      0.007      0.362      0.451
Zn     -0.159     -0.381     -1.982
Cl      1.507      0.973     -1.419
Cl      0.084     -1.946     -0.428

Neighbours:
Cl: 3 with 2 Zn, 1 with 1 Zn
Zn: 1 with 4 Cl, 1 with 3 Cl

Isomer C (Å):
6
Zn2Cl4
Zn     -0.089     -1.501      0.631
Cl      2.495      2.221      3.101
Cl      1.227      3.448      1.137
Zn      1.145      1.222      1.577
Cl      1.901     -0.334      0.118
Cl     -0.782      0.179      2.141

Neighbours:
Cl: 2 with 1 Zn, 2 with 2 Zn
Zn: 1 with 2 Cl, 1 with 4 Cl

---

BeCl2 clusters by size (errors not measured)

units  shape  neighbours per atom  binding energy per unit, from single units (eV)
2      flat   2.0                  0.55
3      long   2.2                  0.76
4      long   2.3                  0.86
5      long   2.4                  0.93